Molecules in contact, calculated (isolated molecules, best geometry found, against the relaxed molecules far apart, from a machine-learned potential, ±0.4 kJ/mol)

pair: interaction energy (kJ/mol)
N[C@@H](O)CCO with Fc1ccccc1: -13.4
NNCC(=O)O with CO: -17.5
C[C@@H](O)Cl with CBr: -22.9
O=C=NCCCl with c1ccncc1: -29.6
N#C[SiH2]CCO with Oc1ccccc1: -47.4
CN(C)C with Oc1ccccn1: -50.3

18
NNCC(=O)O and CO, interaction energy -17.5 kJ/mol
N 1.287 -0.181 -0.697
N 1.335 0.012 0.757
C 0.260 0.912 1.137
C 0.549 2.328 0.718
O 1.333 2.669 -0.131
O -0.223 3.201 1.387
H 1.504 0.738 -1.071
H 2.112 -0.734 -0.905
H 1.067 -0.894 1.128
H 0.155 0.886 2.219
H -0.709 0.635 0.702
H -0.025 4.075 1.026
C -1.690 -2.510 -1.162
O -0.982 -1.734 -0.217
H -1.030 -3.181 -1.716
H -2.411 -3.115 -0.618
H -2.233 -1.886 -1.875
H -0.300 -1.220 -0.682

14
C[C@@H](O)Cl and CBr, interaction energy -22.9 kJ/mol
C -2.029 0.056 -1.792
C -0.865 -0.121 -0.857
O 0.241 0.501 -1.386
Cl -1.304 0.609 0.768
H -2.206 1.116 -1.953
H -1.786 -0.412 -2.745
H -2.924 -0.401 -1.380
H -0.673 -1.163 -0.610
H 1.014 0.235 -0.873
C 2.065 0.024 2.326
Br 2.462 -1.029 0.743
H 2.169 -0.636 3.177
H 1.051 0.388 2.220
H 2.783 0.833 2.361